Geometry (computed, gas phase, Å, at the energy minimum):

22
C7H14O
H 0.211 -1.562 -1.464
H -1.548 -1.960 0.191
H 1.172 1.300 0.920
H -2.644 2.099 -0.241
H 1.422 -1.755 -0.215
H -1.648 -0.976 1.655
C 1.754 -0.066 -1.510
H 2.427 0.461 -0.836
H 0.061 0.713 2.161
H -0.327 -2.131 1.451
H 1.191 0.681 -2.065
C -0.106 -0.334 0.266
H 1.470 -0.245 1.728
H -1.422 2.060 1.128
C -0.961 -1.413 0.930
C -1.054 0.587 -0.474
H 2.366 -0.625 -2.217
C 0.828 -1.008 -0.750
C -1.677 1.769 0.117
C 0.696 0.410 1.329
O -0.609 1.900 -0.827
H -1.600 0.097 -1.277

Structure: CCC(C)(C)[C@H]1CO1